# Bond lengths and angles (computed, isolated molecules, atoms numbered as in the SMILES, hydrogens last)

## NCC(=O)[SiH3]

bond: length (Å)
- N1-C2: 1.445
- C2-C3: 1.521
- C3=O4: 1.217
- C3-Si5: 1.923
- N1-H6: 1.012
- N1-H7: 1.012
- C2-H8: 1.094
- C2-H9: 1.094
- Si5-H10: 1.472
- Si5-H11: 1.477
- Si5-H12: 1.472

angle: value (degrees)
- N1-C2-C3: 116.4
- C2-C3-O4: 121.2
- C2-C3-Si5: 121.0
- O4-C3-Si5: 117.7

## NCC(=O)c1ccc(Cl)cc1

bond: length (Å)
- N1-C2: 1.446
- C2-C3: 1.524
- C3=O4: 1.214
- C3-C5: 1.493
- C5:C6: 1.396
- C6:C7: 1.385
- C7:C8: 1.391
- C8-Cl9: 1.728
- C8:C10: 1.388
- C10:C11: 1.390
- C11:C5: 1.395
- N1-H12: 1.012
- N1-H13: 1.012
- C2-H14: 1.092
- C2-H15: 1.092
- C6-H16: 1.080
- C7-H17: 1.080
- C10-H18: 1.080
- C11-H19: 1.080

angle: value (degrees)
- N1-C2-C3: 115.1
- C2-C3-O4: 120.5
- C2-C3-C5: 118.7
- O4-C3-C5: 120.8
- C3-C5-C6: 118.3
- C3-C5-C11: 122.4
- C6-C5-C11: 119.3
- C5-C6-C7: 120.7
- C6-C7-C8: 119.0
- C7-C8-Cl9: 119.3
- C7-C8-C10: 121.4
- Cl9-C8-C10: 119.3
- C8-C10-C11: 119.0
- C10-C11-C5: 120.6